**Computed conformers of COC(=O)[C@@H]1[C@@H](/C=C\[C@@H]2CSC[C@@H](S)C2)NCS[C@@H]1O (gas phase, atoms numbered as in the SMILES, hydrogens last, machine-learned potential, ±0.004 eV)**

| conformer | shape | energy above the lowest (eV) |
| --- | --- | --- |
| 1 | C1-O2-C3-O4 -1°; O2-C3-C5-C6 21°; C5-C6-C7-C8 -156°; C7-C8-C9-C10 -146°; C12-C13-S14-H34 45°; C3 on C5 equatorial; C7 on C6 equatorial; O20 on C19 axial; C8 on C9 equatorial; S14 on C13 axial | 0.000 |
| 2 | C1-O2-C3-O4 2°; O2-C3-C5-C6 -168°; C5-C6-C7-C8 69°; C7-C8-C9-C10 -128°; C12-C13-S14-H34 179°; C3 on C5 equatorial; C7 on C6 equatorial; O20 on C19 axial; C8 on C9 axial; S14 on C13 equatorial | 0.149 |
| 3 | C1-O2-C3-O4 -1°; O2-C3-C5-C6 20°; C5-C6-C7-C8 70°; C7-C8-C9-C10 -132°; C12-C13-S14-H34 180°; C3 on C5 equatorial; C7 on C6 equatorial; O20 on C19 axial; C8 on C9 axial; S14 on C13 equatorial | 0.168 |
| 4 | C1-O2-C3-O4 2°; O2-C3-C5-C6 55°; C5-C6-C7-C8 36°; C7-C8-C9-C10 -166°; C12-C13-S14-H34 -62°; C3 on C5 equatorial; C7 on C6 equatorial; O20 on C19 axial; C8 on C9 axial; S14 on C13 equatorial | 0.194 |
| 5 | C1-O2-C3-O4 -2°; O2-C3-C5-C6 26°; C5-C6-C7-C8 -134°; C7-C8-C9-C10 -127°; C12-C13-S14-H34 -68° | 0.202 |